Calculated bonds broken and formed (isolated molecules, 298.15 K, bond dissociation enthalpies in kcal/mol, machine-learned potential, ±0.5 kcal/mol)

O=C(CS)NCCl + Cl → O=C(CS)NC(Cl)Cl + [H][H]; broken C-H in O=C(CS)NCCl 94.6, Cl-H in Cl 103.0; formed C-Cl in O=C(CS)NC(Cl)Cl 75.1, H-H in [H][H] 104.1; ΔH 197.6 - 179.2 = 18.4 kcal/mol

O=C(C[N+](=O)[O-])NCBr + F → O=C(CF)NCBr + O=[NH+][O-]; broken C-N in O=C(C[N+](=O)[O-])NCBr 54.0, F-H in F 136.3; formed C-F in O=C(CF)NCBr 107.7, N-H in O=[NH+][O-] 70.4; ΔH 190.3 - 178.1 = 12.2 kcal/mol

O=C(C[N+](=O)[O-])NCS + O → O=C(O)NCS + C[N+](=O)[O-]; broken C-C in O=C(C[N+](=O)[O-])NCS 86.3, O-H in O 118.6; formed C-O in O=C(O)NCS 110.2, C-H in C[N+](=O)[O-] 101.0; ΔH 204.9 - 211.2 = -6.3 kcal/mol

O=C(C[N+](=O)[O-])NC[N+](=O)[O-] + Br → O=C(Br)C[N+](=O)[O-] + NC[N+](=O)[O-]; broken C-N in O=C(C[N+](=O)[O-])NC[N+](=O)[O-] 98.1, Br-H in Br 87.2; formed C-Br in O=C(Br)C[N+](=O)[O-] 67.4, N-H in NC[N+](=O)[O-] 101.5; ΔH 185.3 - 168.9 = 16.4 kcal/mol

O=C(C[N+](=O)[O-])NCc1ccccc1 + Cl → O=C(CCl)NCc1ccccc1 + O=[NH+][O-]; broken C-N in O=C(C[N+](=O)[O-])NCc1ccccc1 55.5, Cl-H in Cl 103.0; formed C-Cl in O=C(CCl)NCc1ccccc1 80.4, N-H in O=[NH+][O-] 70.4; ΔH 158.5 - 150.8 = 7.7 kcal/mol